Calculated bonds broken and formed (gas phase, 298.15 K, bond dissociation enthalpies in kJ/mol, ±2 kJ/mol):

COC(CS(C)(=O)=O)OC + Cl -> COC(CS(=O)(=O)CCl)OC + [H][H]: ΔH 88.7 kJ/mol
  broken: C-H in COC(CS(C)(=O)=O)OC 436.9, Cl-H in Cl 431.1
  formed: C-Cl in COC(CS(=O)(=O)CCl)OC 343.9, H-H in [H][H] 435.4